Computed bond dissociation enthalpies (gas phase, 298.15 K, ±2 kJ/mol):

**CC(OC(F)(F)F)OC12CCSC1CCN2**

bond: radicals formed; bond dissociation enthalpy (kJ/mol)
- C-C: methyl radical, [CH3] + FC(F)(F)O[CH]OC12CCSC1CCN2; 395
- C-O: C[CH]OC12CCSC1CCN2 + [O]C(F)(F)F; 431
- C-O: CC([O])OC12CCSC1CCN2 + F[C](F)F; 435
- C-F: CC(O[C](F)F)OC12CCSC1CCN2 + fluorine atom, [F]; 536
- C-O: C[CH]OC(F)(F)F + [O]C12CCSC1CCN2; 380
- C-O: CC([O])OC(F)(F)F + C1CC2SCC[C]2N1; 367
- C-H: [CH2]C(OC(F)(F)F)OC12CCSC1CCN2 + hydrogen atom, [H]; 436
- C-H: C[C](OC(F)(F)F)OC12CCSC1CCN2 + hydrogen atom, [H]; 418
- C-H: CC(OC(F)(F)F)OC12[CH]CSC1CCN2 + hydrogen atom, [H]; 419
- C-H: CC(OC(F)(F)F)OC12C[CH]SC1CCN2 + hydrogen atom, [H]; 384
- C-H: CC(OC(F)(F)F)OC12CCS[C]1CCN2 + hydrogen atom, [H]; 399
- C-H: CC(OC(F)(F)F)OC12CCSC1[CH]CN2 + hydrogen atom, [H]; 414
- C-H: CC(OC(F)(F)F)OC12CCSC1C[CH]N2 + hydrogen atom, [H]; 390
- N-H: CC(OC(F)(F)F)OC12CCSC1CC[N]2 + hydrogen atom, [H]; 410

**CC(OC1(CO)CCCNC1)[Si](C)(C)C**

- C-C: methyl radical, [CH3] + C[Si](C)(C)[CH]OC1(CO)CCCNC1; 326
- C-O: C[CH][Si](C)(C)C + [O]C1(CO)CCCNC1; 314
- C-O: CC([O])[Si](C)(C)C + OC[C]1CCCNC1; 318
- C-C: CC(O[C]1CCCNC1)[Si](C)(C)C + [CH2]O; 351
- C-O: [CH2]C1(OC(C)[Si](C)(C)C)CCCNC1 + hydroxyl radical, [OH]; 395
- C-Si: C[CH]OC1(CO)CCCNC1 + C[Si](C)C; 339
- C-Si: CC(OC1(CO)CCCNC1)[Si](C)C + methyl radical, [CH3]; 389
- C-H: [CH2]C(OC1(CO)CCCNC1)[Si](C)(C)C + hydrogen atom, [H]; 414
- C-H: C[C](OC1(CO)CCCNC1)[Si](C)(C)C + hydrogen atom, [H]; 383
- C-H: CC(OC1([CH]O)CCCNC1)[Si](C)(C)C + hydrogen atom, [H]; 394
- O-H: CC(OC1(C[O])CCCNC1)[Si](C)(C)C + hydrogen atom, [H]; 435
- C-H: CC(OC1(CO)[CH]CCNC1)[Si](C)(C)C + hydrogen atom, [H]; 414
- C-H: CC(OC1(CO)C[CH]CNC1)[Si](C)(C)C + hydrogen atom, [H]; 417
- C-H: CC(OC1(CO)CC[CH]NC1)[Si](C)(C)C + hydrogen atom, [H]; 395
- N-H: CC(OC1(CO)CCC[N]C1)[Si](C)(C)C + hydrogen atom, [H]; 397
- C-H: CC(OC1(CO)[CH]NCCC1)[Si](C)(C)C + hydrogen atom, [H]; 379
- C-H: [CH2][Si](C)(C)C(C)OC1(CO)CCCNC1 + hydrogen atom, [H]; 424

**CC(OC1CC1)OC(F)(F)F**

- C-C: methyl radical, [CH3] + FC(F)(F)O[CH]OC1CC1; 391
- C-O: C[CH]OC(F)(F)F + [O]C1CC1; 332
- C-O: CC([O])OC(F)(F)F + [CH]1CC1; 400
- C-O: C[CH]OC1CC1 + [O]C(F)(F)F; 426
- C-O: CC([O])OC1CC1 + F[C](F)F; 433
- C-F: CC(O[C](F)F)OC1CC1 + fluorine atom, [F]; 536
- C-H: [CH2]C(OC1CC1)OC(F)(F)F + hydrogen atom, [H]; 437
- C-H: C[C](OC1CC1)OC(F)(F)F + hydrogen atom, [H]; 413
- C-H: CC(O[C]1CC1)OC(F)(F)F + hydrogen atom, [H]; 442
- C-H: CC(OC1[CH]C1)OC(F)(F)F + hydrogen atom, [H]; 457

**CC(OC1CCCS1)S(C)(=O)=O**

- C-C: methyl radical, [CH3] + CS(=O)(=O)[CH]OC1CCCS1; 375
- C-O: C[CH]S(C)(=O)=O + [O]C1CCCS1; 350
- C-O: CC([O])S(C)(=O)=O + [CH]1CCCS1; 354
- C-S: C[CH]OC1CCCS1 + C[S](=O)=O; 286
- C-S: CC(OC1CCCS1)[S](=O)=O + methyl radical, [CH3]; 293
- C-H: [CH2]C(OC1CCCS1)S(C)(=O)=O + hydrogen atom, [H]; 427
- C-H: C[C](OC1CCCS1)S(C)(=O)=O + hydrogen atom, [H]; 405
- C-H: CC(O[C]1CCCS1)S(C)(=O)=O + hydrogen atom, [H]; 400
- C-H: CC(OC1[CH]CCS1)S(C)(=O)=O + hydrogen atom, [H]; 416
- C-H: CC(OC1C[CH]CS1)S(C)(=O)=O + hydrogen atom, [H]; 412
- C-H: CC(OC1CC[CH]S1)S(C)(=O)=O + hydrogen atom, [H]; 386
- C-H: [CH2]S(=O)(=O)C(C)OC1CCCS1 + hydrogen atom, [H]; 437